Bond strengths of O=Cc1nn[nH]n1, computed (gas phase, 298.15 K, ±0.4 kcal/mol)

bond  radicals formed                        bond dissociation enthalpy (kcal/mol)
C-C   formyl radical, [CH]=O + [c]1nn[nH]n1  102.9
C-H   O=[C]c1nn[nH]n1 + hydrogen atom, [H]   92.4
N-H   O=CC1=N[N]N=N1 + hydrogen atom, [H]    114.1